Geometry and vibrations of Cc1ccc([C@@H]2C[C@@H]2c2ccc(F)cc2)cc1, C16H15F (calculated, gas phase, Å, at the energy minimum)

Vibrational wavenumbers, cm⁻¹: 22, 32, 40, 46, 92, 118, 167, 205, 255, 302, 350, 372, 394, 403, 413, 423, 459, 480, 518, 541, 606, 645, 651, 690, 699, 729, 750, 819, 826, 831, 833, 845, 851, 853, 926, 949, 959, 960, 978, 979, 1006, 1034, 1039, 1052, 1065, 1069, 1092, 1110, 1133, 1136, 1174, 1188, 1208, 1226, 1246, 1255, 1264, 1311, 1320, 1322, 1344, 1397, 1413, 1417, 1436, 1449, 1496, 1499, 1505, 1555, 1561, 1620, 1639, 1659, 1667, 3037, 3103, 3125, 3144, 3146, 3161, 3165, 3168, 3180, 3184, 3185, 3195, 3215, 3216, 3234
Zero-point energy: 690 kJ/mol
Entropy at 298.15 K (vibrations below 60 cm^-1 counted as 60): 508.3 J/(mol K)
Rotational constants (GHz): 0.654, 0.345, 0.259

32
Cc1ccc([C@@H]2C[C@@H]2c2ccc(F)cc2)cc1 C16H15F
C -1.76 -0.97 0.92
C 1.87 0.17 -1.05
H 1.55 1.70 0.42
C 2.71 0.10 1.23
C -1.09 -0.63 -0.24
C -3.23 -0.41 2.89
C -0.39 1.11 -1.95
H -1.71 -1.99 1.28
F 3.93 -1.78 1.93
C 2.01 0.75 0.22
H -3.49 0.47 3.48
H -2.62 -1.07 3.52
H 3.61 -2.70 -0.46
H 1.64 1.71 -2.58
H -3.07 2.04 1.69
C -1.12 0.68 -0.73
C -1.85 1.62 -0.01
H -0.00 -0.91 -2.78
C 1.11 0.89 -2.11
H -0.74 2.06 -2.34
H 2.35 -1.53 -2.26
C 0.14 0.15 -2.98
H -1.89 2.64 -0.37
H 0.06 0.43 -4.02
C 3.27 -1.14 0.95
C -2.52 1.28 1.16
H -4.15 -0.94 2.65
C 2.45 -1.07 -1.28
H -0.53 -1.40 -0.76
H 2.81 0.53 2.21
C 3.16 -1.74 -0.28
C -2.49 -0.02 1.64